## Vibrations (calculated, gas phase, harmonic)

### N=C(CB(O)O)c1ccc(F)cc1, C8H9BFNO2

Harmonic vibrations (cm^-1): 34, 54, 84, 99, 149, 238, 254, 303, 363, 407, 419, 423, 452, 485, 522, 566, 598, 613, 644, 725, 767, 806, 828, 833, 850, 863, 903, 932, 968, 982, 998, 1032, 1036, 1119, 1150, 1177, 1185, 1211, 1268, 1274, 1316, 1327, 1379, 1419, 1435, 1450, 1464, 1553, 1632, 1655, 1669, 3017, 3080, 3185, 3203, 3218, 3220, 3479, 3515, 3855
Zero-point energy: 105.3 kcal/mol
Entropy at 298.15 K (vibrations below 60 cm^-1 counted as 60): 448.5 J/(mol K)
Rotational constants (GHz): 2.415, 0.326, 0.295

### N=C(CB(O)O)c1ccccc1, C8H10BNO2

Harmonic vibrations (cm^-1): 37, 56, 91, 118, 180, 250, 286, 366, 391, 410, 439, 477, 514, 570, 615, 626, 647, 706, 760, 794, 814, 847, 860, 900, 928, 948, 992, 997, 1010, 1018, 1037, 1050, 1107, 1152, 1176, 1181, 1205, 1212, 1270, 1318, 1356, 1382, 1420, 1444, 1463, 1482, 1533, 1624, 1650, 1667, 3018, 3082, 3177, 3187, 3196, 3204, 3212, 3479, 3506, 3854
Zero-point energy: 110.5 kcal/mol
Entropy at 298.15 K (vibrations below 60 cm^-1 counted as 60): 430.9 J/(mol K)
Rotational constants (GHz): 2.493, 0.446, 0.392